Bonds broken and formed (computed, isolated molecules, 298.15 K, bond dissociation enthalpies in kJ/mol, from a machine-learned potential, ±2 kJ/mol)

CC(=O)CC=NCC=O + hydrogen, [H][H] → acetaldehyde, CC=O + CC=NCC=O
Broken: C-C in CC(=O)CC=NCC=O 300.3, H-H in hydrogen, [H][H] 435.4
Formed: C-H in acetaldehyde, CC=O 372.9, C-H in CC=NCC=O 381.2
ΔH = 735.7 - 754.1 = -18.4 kJ/mol